# Calculated heats of reaction (gas phase, 298.15 K, from a machine-learned potential, ±3 kJ/mol)

| reaction | type | heat of reaction (kJ/mol) | ΔG (kJ/mol) | log10 K |
| --- | --- | --- | --- | --- |
| CSCC=NCC#N + methane, C = hydrogen cyanide, C#N + CCN=CCSC | exchange of groups with methane | 23.0 | 21.3 | -3.7 |
| CSCC=NCC#N + hydrogen, [H][H] = CSCCNCC#N | hydrogenation of the C=N bond | -88.6 | -51.1 | 9.0 |
| CSCC=NCC#N + chlorine, ClCl = N#CCN=CCSCCl + hydrogen chloride, Cl | chlorination of a saturated carbon | -112.9 | -108.5 | 19.0 |
| CSCC=NCC#N + hydrogen peroxide, OO = CS(=O)CC=NCC#N + water, O | oxidation of the sulfur atom with hydrogen peroxide | -212.6 | -205.9 | 36.1 |
| CSCC=NCC#N + methane, C = C=NCC#N + CCSC | exchange of groups with methane | 41.3 | 32.3 | -5.7 |
| CSCC=NCC#N + chlorine, ClCl = CSCC=NC(Cl)C#N + hydrogen chloride, Cl | chlorination of a saturated carbon | -104.2 | -101.0 | 17.7 |
| CSCC=NCC#N + water, O = CSCC=NCC(N)=O | addition of water to the C≡N bond | -92.2 | -44.1 | 7.7 |
| CSCC=NCC(=O)O + methylamine, CN = CNC(=O)CN=CCSC + water, O | condensation of the acid with methylamine | -39.9 | -37.5 | 6.6 |
| CSCC=NCC(=O)O + chlorine, ClCl = CSCC=NC(Cl)C(=O)O + hydrogen chloride, Cl | chlorination of a saturated carbon | -107.9 | -105.3 | 18.5 |
| CSCC=NCC(=O)O + chlorine, ClCl = O=C(O)CN=CCSCCl + hydrogen chloride, Cl | chlorination of a saturated carbon | -110.2 | -106.6 | 18.7 |
| CSCC=NCC(=O)O + methane, C = CC=NCC(=O)O + dimethyl sulfide, CSC | exchange of groups with methane | 14.2 | 5.6 | -1.0 |
| CSCC=NCC(=O)O + hydrogen peroxide, OO = CS(=O)CC=NCC(=O)O + water, O | oxidation of the sulfur atom with hydrogen peroxide | -214.9 | -208.3 | 36.5 |
| CSCC=NCC(=O)O + methane, C = acetic acid, CC(=O)O + CN=CCSC | exchange of groups with methane | 7.3 | -5.7 | 1.0 |
| CSCC=NCC(=O)O + hydrogen, [H][H] = CSCCNCC(=O)O | hydrogenation of the C=N bond | -84.9 | -45.8 | 8.0 |
| CSCC=NCC(=O)O + methanol, CO = COC(=O)CN=CCSC + water, O | esterification with methanol | -21.3 | -15.7 | 2.8 |
| CSCC=NCC(C)(C)C + hydrogen peroxide, OO = CS(=O)CC=NCC(C)(C)C + water, O | oxidation of the sulfur atom with hydrogen peroxide | -214.2 | -205.4 | 36.0 |
| CSCC=NCC(C)(C)C + chlorine, ClCl = CSCC=NC(Cl)C(C)(C)C + hydrogen chloride, Cl | chlorination of a saturated carbon | -133.3 | -127.9 | 22.4 |
| CSCC=NCC(C)(C)C + hydrogen, [H][H] = CSCCNCC(C)(C)C | hydrogenation of the C=N bond | -76.6 | -38.8 | 6.8 |
| CSCC=NCC(C)(C)C + methane, C = C=NCC(C)(C)C + CCSC | exchange of groups with methane | 39.1 | 29.9 | -5.2 |
| CSCC=NCC(C)(C)C + methane, C = isobutane, CC(C)C + CCN=CCSC | exchange of groups with methane | 22.9 | 14.5 | -2.5 |
| CSCC=NCC(C)(C)C + chlorine, ClCl = CSCC=NCC(C)(C)CCl + hydrogen chloride, Cl | chlorination of a saturated carbon | -126.4 | -120.8 | 21.2 |
| CSCC=NCC(F)(F)F + chlorine, ClCl = CSCC=NC(Cl)C(F)(F)F + hydrogen chloride, Cl | chlorination of a saturated carbon | -105.4 | -102.6 | 18.0 |
| CSCC=NCC(F)(F)F + methane, C = CC=NCC(F)(F)F + dimethyl sulfide, CSC | exchange of groups with methane | 16.1 | 6.6 | -1.2 |
| CSCC=NCC(F)(F)F + chlorine, ClCl = CSC(Cl)C=NCC(F)(F)F + hydrogen chloride, Cl | chlorination of a saturated carbon | -109.4 | -107.0 | 18.8 |
| CSCC=NCC(F)(F)F + hydrogen peroxide, OO = CS(=O)CC=NCC(F)(F)F + water, O | oxidation of the sulfur atom with hydrogen peroxide | -213.2 | -206.5 | 36.2 |
| CSCC=NCC(F)(F)F + methane, C = CC(F)(F)F + CN=CCSC | exchange of groups with methane | 3.3 | -4.8 | 0.8 |
| CSCC=NCC(F)(F)F + hydrogen, [H][H] = CSCCNCC(F)(F)F | hydrogenation of the C=N bond | -86.7 | -48.1 | 8.4 |